Computed forces (kJ/mol/nm, ±9) and positions (nm), distorted molecules. Atoms in the order of the SMILES, hydrogens last

## O=C1N[C@H](C(F)F)[C@@H]1c1ccc(F)cc1

Energy above the relaxed shape: 531.2 kJ/mol

O1: force (3825, 3385, 4306); at (-0.1633, -0.2935, -0.0954)
C2: force (-4438, -3119, -1633); at (-0.0924, -0.2274, -0.0044)
N3: force (-2461, -452, 1894); at (-0.1050, -0.2192, 0.1334)
C4: force (1227, -10840, 2468); at (0.0072, -0.1134, 0.1552)
C5: force (-7131, 3391, 1417); at (-0.0225, 0.0015, 0.2211)
F6: force (5024, 3323, 789); at (0.0797, 0.0630, 0.2525)
F7: force (61, -326, -2571); at (-0.0830, -0.0202, 0.3541)
C8: force (7877, 3142, -7768); at (0.0208, -0.1383, 0.0156)
C9: force (-7461, -5436, 1432); at (0.0389, 0.0011, -0.0770)
C10: force (6954, -1361, 3273); at (0.1390, 0.0813, -0.0739)
C11: force (-1818, 2004, -152); at (0.1558, 0.1958, -0.1408)
C12: force (1568, 2128, -3269); at (0.0346, 0.2322, -0.1936)
F13: force (-594, -207, 773); at (0.0416, 0.3416, -0.2778)
C14: force (-4936, 1834, -1104); at (-0.0756, 0.1527, -0.2065)
C15: force (1662, -2413, 94); at (-0.0867, 0.0383, -0.1364)
H16: force (1364, 891, -1263); at (-0.1757, -0.2635, 0.2007)
H17: force (-1844, 2197, -1508); at (0.0914, -0.1808, 0.2211)
H18: force (802, -813, 1939); at (-0.0930, 0.0655, 0.1502)
H19: force (-2868, 1384, 934); at (0.1294, -0.1983, -0.0137)
H20: force (-747, 623, -787); at (0.2255, 0.0415, -0.0118)
H21: force (316, -113, -156); at (0.2374, 0.2648, -0.1339)
H22: force (2772, -390, 683); at (-0.1784, 0.1896, -0.2559)
H23: force (846, 1171, 211); at (-0.1703, -0.0367, -0.1453)

## C[Si](C)(C)C(Cl)Cl

Energy above the relaxed shape: 60.3 kJ/mol

C1: force (-2188, -325, -3898); at (-0.0754, 0.1065, -0.1227)
Si2: force (-39, -314, 485); at (-0.0081, -0.0024, 0.0039)
C3: force (1182, 174, -193); at (-0.0936, 0.0210, 0.1698)
C4: force (1991, 663, 181); at (-0.0165, -0.1774, -0.0539)
C5: force (1221, -2180, -1020); at (0.1685, 0.0557, 0.0236)
Cl6: force (-526, 107, 844); at (0.2569, 0.0390, -0.1397)
Cl7: force (-286, 482, -215); at (0.2573, -0.0467, 0.1433)
H8: force (1395, 474, 479); at (-0.1866, 0.0768, -0.1382)
H9: force (-195, 16, 2430); at (-0.0393, 0.0940, -0.2355)
H10: force (95, 552, 367); at (-0.0768, 0.2125, -0.1068)
H11: force (5, -186, 423); at (-0.1995, 0.0003, 0.1556)
H12: force (-898, 529, -472); at (-0.0398, -0.0442, 0.2437)
H13: force (-180, -493, 78); at (-0.0803, 0.1270, 0.1985)
H14: force (-388, -2, -143); at (0.0385, -0.1889, -0.1474)
H15: force (84, -373, 396); at (0.0366, -0.2386, 0.0171)
H16: force (-1525, -609, -351); at (-0.1160, -0.2085, -0.0581)
H17: force (252, 1487, 610); at (0.1819, 0.1562, 0.0471)

## Nc1ccc([C@H]2COC(=O)[C@@H]2OC(F)(F)F)cc1

Energy above the relaxed shape: 133.1 kJ/mol

N1: force (350, -99, -370); at (0.2058, 0.2399, 0.3207)
C2: force (-3566, 142, 3266); at (0.1570, 0.1546, 0.2220)
C3: force (10017, 5009, -1078); at (0.2144, 0.1149, 0.1121)
C4: force (-2672, -3166, -2483); at (0.1865, 0.0348, 0.0143)
C5: force (-490, -610, -529); at (0.0626, -0.0270, 0.0282)
C6: force (-87, -39, 39); at (0.0128, -0.1220, -0.0768)
C7: force (-8, 0, -22); at (-0.0175, -0.2636, -0.0276)
O8: force (4, 10, -1); at (-0.1078, -0.3204, -0.1245)
C9: force (9, -4, 25); at (-0.1680, -0.2222, -0.1956)
O10: force (-12, -5, -21); at (-0.2446, -0.2421, -0.2844)
C11: force (-17, -27, -14); at (-0.1201, -0.0876, -0.1414)
O12: force (-3, 29, 4); at (-0.1060, 0.0075, -0.2456)
C13: force (-11, -34, 2); at (-0.1926, 0.1103, -0.2425)
F14: force (6, 0, 0); at (-0.1679, 0.1877, -0.3462)
F15: force (5, 3, -8); at (-0.1799, 0.1833, -0.1309)
F16: force (8, 9, 6); at (-0.3196, 0.0704, -0.2475)
C17: force (-79, -61, -18); at (-0.0134, 0.0035, 0.1413)
C18: force (-595, 82, 639); at (0.0326, 0.0926, 0.2368)
H19: force (-39, -54, -80); at (0.1348, 0.2847, 0.3762)
H20: force (49, -4, -43); at (0.2748, 0.3057, 0.2886)
H21: force (-2949, -1377, 447); at (0.3304, 0.1708, 0.0965)
H22: force (167, 251, 232); at (0.2471, 0.0134, -0.0727)
H23: force (9, -5, -10); at (0.0861, -0.1283, -0.1575)
H24: force (-6, 2, 8); at (0.0705, -0.3271, -0.0231)
H25: force (3, -1, -3); at (-0.0666, -0.2626, 0.0697)
H26: force (3, 7, 1); at (-0.1921, -0.0531, -0.0669)
H27: force (22, 5, -5); at (-0.1107, -0.0420, 0.1556)
H28: force (-120, -61, 15); at (-0.0281, 0.1147, 0.3237)

## O=C(/C=C(\O)CO)CCl

Energy above the relaxed shape: 175.3 kJ/mol

O1: force (62, 1236, 2010); at (-0.1880, 0.0133, -0.1224)
C2: force (139, -1594, -2927); at (-0.1345, 0.0582, -0.0156)
C3: force (-1354, 1041, 503); at (0.0010, 0.0163, 0.0155)
C4: force (-3525, 608, -1100); at (0.0690, -0.0759, -0.0519)
O5: force (7599, -4948, -201); at (0.0038, -0.1306, -0.1519)
C6: force (-390, -4210, 1955); at (0.1984, -0.1263, -0.0184)
O7: force (1540, 5501, -1336); at (0.2554, -0.0792, 0.0975)
C8: force (2004, 2740, -1123); at (-0.2174, 0.1516, 0.0656)
Cl9: force (-245, -624, -2); at (-0.1170, 0.2678, 0.1643)
H10: force (940, 1331, 2323); at (0.0456, 0.0426, 0.1028)
H11: force (-5832, 3339, -1056); at (-0.0708, -0.0908, -0.1725)
H12: force (1291, -72, -1623); at (0.2610, -0.1226, -0.1009)
H13: force (-174, 511, -1342); at (0.1854, -0.2333, 0.0160)
H14: force (-448, -2863, 2410); at (0.2819, 0.0176, 0.0586)
H15: force (21, -521, -394); at (-0.2726, 0.2224, 0.0041)
H16: force (-1630, -1477, 1904); at (-0.2838, 0.1038, 0.1257)

## C[S@](=O)CC(=O)OC(=O)Cc1ccc(F)cc1

Energy above the relaxed shape: 42.1 kJ/mol

C1: force (-1524, -463, -1030); at (0.1865, -0.0136, 0.3714)
S2: force (134, 383, 422); at (0.1307, 0.1157, 0.2593)
O3: force (-35, -175, -156); at (0.0076, 0.0671, 0.1933)
C4: force (-431, 12, 87); at (0.2700, 0.1075, 0.1408)
C5: force (1913, -1029, 223); at (0.2930, -0.0329, 0.0959)
O6: force (-1348, 849, -256); at (0.3951, -0.0943, 0.1225)
O7: force (-587, 317, -443); at (0.1916, -0.1016, 0.0366)
C8: force (1021, 1774, -438); at (0.0970, -0.0392, -0.0471)
O9: force (81, -1245, 847); at (0.1190, 0.0643, -0.1060)
C10: force (109, -1498, -1322); at (-0.0252, -0.1198, -0.0555)
C11: force (400, 1709, 2730); at (-0.1344, -0.0555, -0.1368)
C12: force (-798, -459, -1767); at (-0.1734, -0.1026, -0.2559)
C13: force (1317, -553, 723); at (-0.2789, -0.0391, -0.3280)
C14: force (-320, -45, 210); at (-0.3369, 0.0708, -0.2733)
F15: force (55, 63, 186); at (-0.4348, 0.1334, -0.3410)
C16: force (-593, 1642, -267); at (-0.3011, 0.1168, -0.1461)
C17: force (198, -2850, -2081); at (-0.1967, 0.0626, -0.0790)
H18: force (1717, 410, 630); at (0.2815, 0.0099, 0.4060)
H19: force (-257, 74, 276); at (0.1156, -0.0170, 0.4522)
H20: force (53, -36, -28); at (0.1856, -0.1089, 0.3191)
H21: force (-53, 71, -183); at (0.2398, 0.1727, 0.0600)
H22: force (-39, -202, -49); at (0.3579, 0.1476, 0.1913)
H23: force (-480, -67, 743); at (-0.0520, -0.1432, 0.0450)
H24: force (-257, 767, 302); at (0.0054, -0.2184, -0.1006)
H25: force (-320, 357, 137); at (-0.1230, -0.1899, -0.2991)
H26: force (-432, -163, -820); at (-0.3045, -0.0764, -0.4232)
H27: force (-106, -317, -203); at (-0.3485, 0.2065, -0.1059)
H28: force (580, 679, 1528); at (-0.1690, 0.0935, 0.0158)

## C#CCOCB(O)O

Energy above the relaxed shape: 628.9 kJ/mol

C1: force (-3738, 2098, -449); at (0.2977, -0.0426, -0.0993)
C2: force (5094, -3434, 1067); at (0.1914, 0.0201, -0.1173)
C3: force (912, 4275, 7879); at (0.0683, 0.0807, -0.1423)
O4: force (-2949, -2810, -7414); at (-0.0412, 0.0437, -0.0701)
C5: force (4488, 2225, 10008); at (-0.0433, 0.0226, 0.0514)
B6: force (-1889, -1642, -12387); at (-0.1591, -0.0404, 0.1280)
O7: force (-8771, 7054, 27194); at (-0.2593, -0.0940, 0.0222)
O8: force (-3335, -1297, 9793); at (-0.1807, -0.0376, 0.2461)
H9: force (619, -233, 25); at (0.3817, -0.0982, -0.0706)
H10: force (1131, -204, -1398); at (0.0687, 0.1866, -0.0999)
H11: force (-2009, -68, -7668); at (0.0430, 0.0755, -0.2319)
H12: force (268, -2069, -130); at (-0.0404, 0.1377, 0.1025)
H13: force (-1994, 1059, -1150); at (0.0599, -0.0277, 0.1000)
H14: force (10220, -6346, -23967); at (-0.2324, -0.1124, -0.0434)
H15: force (1952, 1392, -1404); at (-0.2583, -0.0892, 0.2884)

## COP(=O)(OC)[C@H]1CCC[C@@H]1C(N)=O

Energy above the relaxed shape: 28.3 kJ/mol

C1: force (-9, 2, -7); at (0.0911, 0.3340, -0.0117)
O2: force (19, -19, -19); at (0.0760, 0.1967, 0.0273)
P3: force (-146, 83, 86); at (0.0369, 0.0911, -0.0827)
O4: force (10, -4, -24); at (-0.0771, 0.1270, -0.1684)
O5: force (-25, -41, 38); at (0.1727, 0.0747, -0.1628)
C6: force (12, 19, -16); at (0.1692, 0.0188, -0.2949)
C7: force (410, -649, -208); at (0.0112, -0.0574, 0.0128)
C8: force (143, -26, 1); at (0.1218, -0.0953, 0.1125)
C9: force (206, -115, 252); at (0.0474, -0.1829, 0.2128)
C10: force (284, -872, 373); at (-0.0832, -0.1068, 0.2348)
C11: force (-1535, 4631, -23); at (-0.1171, -0.0606, 0.0962)
C12: force (70, -909, -179); at (-0.2309, -0.1297, 0.0281)
N13: force (87, 114, 96); at (-0.2760, -0.0739, -0.0867)
O14: force (-367, -131, -11); at (-0.2739, -0.2349, 0.0724)
H15: force (3, -4, 5); at (0.0978, 0.3915, 0.0799)
H16: force (1, -1, 0); at (0.1822, 0.3460, -0.0699)
H17: force (-1, 2, 1); at (0.0050, 0.3660, -0.0699)
H18: force (-5, -17, 1); at (0.1534, -0.0888, -0.2897)
H19: force (7, -5, 13); at (0.0901, 0.0651, -0.3532)
H20: force (-13, -2, 9); at (0.2661, 0.0390, -0.3394)
H21: force (219, -9, -143); at (0.0012, -0.1376, -0.0611)
H22: force (1, -1, -1); at (0.1596, -0.0058, 0.1621)
H23: force (9, 1, 21); at (0.2056, -0.1448, 0.0637)
H24: force (-9, -1, -2); at (0.0261, -0.2804, 0.1685)
H25: force (35, -25, -11); at (0.1034, -0.1989, 0.3048)
H26: force (41, -32, 78); at (-0.1631, -0.1696, 0.2734)
H27: force (-55, 74, -203); at (-0.0663, -0.0244, 0.3042)
H28: force (618, -2080, -178); at (-0.1546, 0.0531, 0.1052)
H29: force (-9, 9, 6); at (-0.2288, 0.0056, -0.1279)
H30: force (-1, 7, 46); at (-0.3417, -0.1269, -0.1410)

## OCC/C=C\[C@H]1C[C@H]1CCl

Energy above the relaxed shape: 103.0 kJ/mol

O1: force (162, 88, 1004); at (-0.0882, 0.2926, 0.0398)
C2: force (-1813, 574, -3337); at (0.0544, 0.2960, 0.0265)
C3: force (1174, 1124, -2273); at (0.1149, 0.1605, 0.0085)
C4: force (-1576, 690, -214); at (0.0650, 0.0809, -0.1078)
C5: force (2282, 562, -2789); at (-0.0375, -0.0082, -0.0995)
C6: force (-1949, -1725, 4307); at (-0.0952, -0.0585, 0.0166)
C7: force (656, 926, -1765); at (-0.1792, -0.1919, 0.0208)
C8: force (863, 552, -2278); at (-0.0456, -0.1908, 0.0855)
C9: force (-3351, -982, -2300); at (0.0764, -0.2593, 0.0231)
Cl10: force (2270, 1095, 849); at (0.2208, -0.1940, 0.0750)
H11: force (133, -188, -311); at (-0.1258, 0.2446, -0.0335)
H12: force (333, -373, 98); at (0.0715, 0.3592, -0.0631)
H13: force (593, 436, 1814); at (0.0926, 0.3551, 0.1029)
H14: force (56, -224, 173); at (0.2225, 0.1763, -0.0020)
H15: force (-297, -1950, 3056); at (0.0939, 0.1088, 0.0919)
H16: force (355, -244, 53); at (0.0884, 0.1172, -0.2075)
H17: force (-133, 137, -234); at (-0.0646, -0.0576, -0.1920)
H18: force (167, -705, -456); at (-0.1260, 0.0183, 0.0908)
H19: force (-33, 290, 1419); at (-0.1864, -0.2369, -0.0826)
H20: force (23, -163, -51); at (-0.2685, -0.1908, 0.0813)
H21: force (-213, 127, 1809); at (-0.0371, -0.1878, 0.1886)
H22: force (256, 5, 1270); at (0.0673, -0.2511, -0.0900)
H23: force (45, -51, 156); at (0.0743, -0.3659, 0.0442)